**Calculated deprotonation enthalpies (gas phase, 298.15 K, machine-learned potential, ±2 kJ/mol)**

NC(=O)c1cccnc1Cc1ccccc1

ion formed	atom	deprotonation enthalpy (kJ/mol)
[NH-]C(=O)c1cccnc1Cc1ccccc1	N	1456

NC(=O)c1cccnc1S

ion formed	atom	deprotonation enthalpy (kJ/mol)
NC(=O)c1cccnc1[S-]	S	1362

NC(=O)c1ncccc1-c1ccccc1

ion formed	atom	deprotonation enthalpy (kJ/mol)
[NH-]C(=O)c1ncccc1-c1ccccc1	N	1492

NC(=O)c1ncccc1Br

ion formed	atom	deprotonation enthalpy (kJ/mol)
[NH-]C(=O)c1ncccc1Br	N	1490

NC(=O)c1ncccc1C1CC1

ion formed	atom	deprotonation enthalpy (kJ/mol)
[NH-]C(=O)c1ncccc1C1CC1	N	1514

NC(=O)c1ncccc1Cc1ccccc1

ion formed	atom	deprotonation enthalpy (kJ/mol)
[NH-]C(=O)c1ncccc1Cc1ccccc1	N	1499